**Reaction enthalpies from bond strengths (computed, gas phase, 298.15 K, bond dissociation enthalpies in kJ/mol, from a machine-learned potential, ±2 kJ/mol)**

CC(C)c1cccc(S(=O)(=O)NCC=O)c1 + Cl (hydrogen chloride) -> O=CCCl + CC(C)c1cccc(S(N)(=O)=O)c1; broken C-N in CC(C)c1cccc(S(=O)(=O)NCC=O)c1 354.6, Cl-H in Cl (hydrogen chloride) 431.1; formed C-Cl in O=CCCl 312.3, N-H in CC(C)c1cccc(S(N)(=O)=O)c1 452.0; ΔH 785.7 - 764.3 = 21.4 kJ/mol

C=Cc1cc(Br)ccn1 + ClCl (chlorine) -> C=CCl (vinyl chloride) + Clc1cc(Br)ccn1; broken C-C in C=Cc1cc(Br)ccn1 471.8, Cl-Cl in ClCl (chlorine) 242.0; formed C-Cl in C=CCl (vinyl chloride) 396.0, C-Cl in Clc1cc(Br)ccn1 386.5; ΔH 713.8 - 782.5 = -68.7 kJ/mol

CC(C)c1ccc(O)cc1 + ClCl (chlorine) -> CC(C)(Cl)c1ccc(O)cc1 + Cl (hydrogen chloride); broken C-H in CC(C)c1ccc(O)cc1 362.5, Cl-Cl in ClCl (chlorine) 242.0; formed C-Cl in CC(C)(Cl)c1ccc(O)cc1 305.0, H-Cl in Cl (hydrogen chloride) 431.1; ΔH 604.5 - 736.1 = -131.6 kJ/mol